Calculated isomers (gas phase, 298.15 K, machine-learned potential, ±0.018 eV)

C9H9NOSi

isomer	enthalpy above the lowest of these (eV)
[SiH3]c1ccc(-c2ccncc2)o1	0.000
N#Cc1ccc([C@@H]2O[C@H]2[SiH3])cc1	0.850

C9H17N5O4

isomer	enthalpy above the lowest of these (eV)
CN(N)[C@@H]1CC[C@](C#N)(C(=O)O[C@@H](O)NO)CN1	0.000
CN(N)[C@@H]1CC[C@](C#N)(C(=O)O[C@H](O)NO)CN1	0.037
CN(N)[C@@H]1CC[C@@](C#N)(C(=O)O[C@@H](O)NO)CN1	0.071